## Reaction thermochemistry, calculated (gas phase, 298.15 K, machine-learned potential, ±0.8 kcal/mol)

| reaction | type | reaction enthalpy (kcal/mol) | Gibbs energy of reaction (kcal/mol) |
| --- | --- | --- | --- |
| CCNC(=O)NCOC + chlorine, ClCl ⇌ COCNC(=O)NC(C)Cl + hydrogen chloride, Cl | chlorination of a saturated carbon | -32.0 | -31.3 |
| CCNC(=O)NCOC + water, O ⇌ CCNC(=O)O + COCN | hydrolysis of the C(=O)-N bond | 2.6 | 0.8 |
| CCNC(=O)NCOC + methane, C ⇌ ethane, CC + CNC(=O)NCOC | exchange of groups with methane | 4.8 | 3.5 |
| CCNC(=O)NCOC + water, O ⇌ ethylamine, CCN + COCNC(=O)O | hydrolysis of the C(=O)-N bond | 4.7 | 3.2 |
| CCNC(=O)NCOC + chlorine, ClCl ⇌ COCNC(=O)NCCCl + hydrogen chloride, Cl | chlorination of a saturated carbon | -29.9 | -29.0 |
| CCc1ccc(P(=O)(OC)OC)o1 + nitric acid, O[N+](=O)[O-] ⇌ CCc1cc([N+](=O)[O-])c(P(=O)(OC)OC)o1 + water, O | nitration of the aromatic ring with nitric acid | -23.9 | -21.9 |
| CCc1ccc(P(=O)(OC)OC)o1 + methane, C ⇌ ethane, CC + COP(=O)(OC)c1ccc(C)o1 | exchange of groups with methane | 2.5 | 1.4 |
| CCc1ccc(P(=O)(OC)OC)o1 + chlorine, ClCl ⇌ CCc1ccc(P(=O)(OC)OCCl)o1 + hydrogen chloride, Cl | chlorination of a saturated carbon | -27.0 | -26.3 |
| CCc1ccc(P(=O)(OC)OC)o1 + chlorine, ClCl ⇌ CCc1oc(P(=O)(OC)OC)cc1Cl + hydrogen chloride, Cl | chlorination of the aromatic ring | -26.5 | -25.9 |
| CCc1ccc(P(=O)(OC)OC)o1 + chlorine, ClCl ⇌ CCc1cc(Cl)c(P(=O)(OC)OC)o1 + hydrogen chloride, Cl | chlorination of the aromatic ring | -24.7 | -24.0 |
| CCc1ccc(P(=O)(OC)OC)o1 + water, O ⇌ CCc1ccc(P(=O)(O)OC)o1 + methanol, CO | hydrolysis of the phosphate | 3.2 | 2.0 |
| CCc1ccc(P(=O)(OC)OC)o1 + chlorine, ClCl ⇌ COP(=O)(OC)c1ccc(CCCl)o1 + hydrogen chloride, Cl | chlorination of a saturated carbon | -28.2 | -27.3 |
| CCc1ccc(P(=O)(OC)OC)o1 + nitric acid, O[N+](=O)[O-] ⇌ CCc1oc(P(=O)(OC)OC)cc1[N+](=O)[O-] + water, O | nitration of the aromatic ring with nitric acid | -27.5 | -25.8 |